Computed conformers (gas phase, atoms numbered as in the SMILES, hydrogens last, from a machine-learned potential, ±0.1 kcal/mol)

**C[Si](C)(C)[C@@H]1CNC[C@@H]2CCC[C@H]21**

conformer: shape, energy above the lowest (kcal/mol)
1: C1-Si2-C5-C6 79°; Si2 on C5 equatorial; C10 on C9 equatorial; C12 on C13 equatorial, 0.00
2: C1-Si2-C5-C6 172°, 5.95

**C[Si](C)(C)[C@@H]1CNC[C@H]2CCC[C@@H]21**

1: C1-Si2-C5-C6 -153°; Si2 on C5 axial; C10 on C9 equatorial; C12 on C13 equatorial, 0.00
2: C1-Si2-C5-C6 -38°; Si2 on C5 axial; C10 on C9 equatorial; C12 on C13 equatorial, 1.56
3: C1-Si2-C5-C6 70°, 5.78

**C[Si](C)(C)[C@@H]1CNCCC[C@@H]2SCC[C@@H](C(N)=O)[C@@H]21**

1: C1-Si2-C5-C6 -86°; C14-C15-C16-N17 -99°; C15-C16-N17-H45 172°; C10 on C11 axial; C16 on C15 equatorial; C5 on C19 equatorial, 0.00
2: C1-Si2-C5-C6 -82°; C14-C15-C16-N17 63°; C15-C16-N17-H45 -11°; C10 on C11 axial; C16 on C15 equatorial; C5 on C19 equatorial, 2.27
3: C1-Si2-C5-C6 35°; C14-C15-C16-N17 -103°; C15-C16-N17-H45 180°; C10 on C11 axial; C16 on C15 equatorial; C5 on C19 equatorial, 2.94

**C[Si](C)(C)[C@@H]1CNCCC[C@@H]2SCC[C@@H](C(N)=O)[C@H]21**

1: C1-Si2-C5-C6 -44°; C14-C15-C16-N17 -90°; C15-C16-N17-H45 171°; C10 on C11 equatorial; C16 on C15 axial; C5 on C19 equatorial, 0.00
2: C1-Si2-C5-C6 -45°; C14-C15-C16-N17 -93°; C15-C16-N17-H45 3°; C10 on C11 equatorial; C16 on C15 axial; C5 on C19 equatorial, 1.12
3: C1-Si2-C5-C6 -139°; C14-C15-C16-N17 74°; C15-C16-N17-H45 -171°, 2.64
4: C1-Si2-C5-C6 -140°; C14-C15-C16-N17 -41°; C15-C16-N17-H45 174°, 2.99

**C[Si](C)(C)[C@@H]1CNCCC[C@@H]2SCC[C@H](C(N)=O)[C@@H]21**

1: C1-Si2-C5-C6 73°; C14-C15-C16-N17 -9°; C15-C16-N17-H45 1°; C10 on C11 equatorial; C16 on C15 equatorial; C5 on C19 axial, 0.00
2: C1-Si2-C5-C6 72°; C14-C15-C16-N17 162°; C15-C16-N17-H45 -177°; C10 on C11 equatorial; C16 on C15 equatorial; C5 on C19 axial, 0.11
3: C1-Si2-C5-C6 170°; C14-C15-C16-N17 -82°; C15-C16-N17-H45 -178°, 3.41

**C[Si](C)(C)[C@@H]1CNCCC[C@@H]2SCC[C@H](C(N)=O)[C@H]21**

1: C1-Si2-C5-C6 94°; C14-C15-C16-N17 25°; C15-C16-N17-H45 -33°, 0.00
2: C1-Si2-C5-C6 -34°; C14-C15-C16-N17 26°; C15-C16-N17-H45 -33°, 0.40
3: C1-Si2-C5-C6 84°; C14-C15-C16-N17 -97°; C15-C16-N17-H45 171°, 0.44
4: C1-Si2-C5-C6 -159°; C14-C15-C16-N17 25°; C15-C16-N17-H45 -24°, 1.05
5: C1-Si2-C5-C6 67°; C14-C15-C16-N17 26°; C15-C16-N17-H45 -177°, 1.62